A distorted molecule: computed positions (Å) and forces (eV/Å, ±0.009); atoms in the order of the SMILES, hydrogens last

## CO/C=C\C=C\NC(C)=O

Energy above the relaxed shape: 5.77 eV

atom x y z Fx Fy Fz
C1 4.16 -0.46 -1.75 -4.02 -8.06 -0.25
O2 2.87 -0.22 -1.09 -0.31 -2.20 0.46
C3 2.19 -1.45 -0.65 7.99 0.61 -2.73
C4 1.11 -1.45 0.01 -4.05 -6.09 1.48
C5 0.21 -0.45 0.01 -3.67 8.58 -0.01
C6 -1.07 -0.27 0.50 5.97 -11.27 -0.06
N7 -1.77 0.74 0.64 -3.26 8.75 0.29
C8 -3.07 0.63 1.28 9.77 22.89 -7.99
C9 -3.79 1.98 1.33 -2.36 -0.31 -1.95
O10 -3.53 -0.25 1.58 -10.51 -22.43 7.52
H11 4.43 0.41 -2.06 2.60 5.37 -1.12
H12 3.94 -1.05 -2.77 0.31 1.04 1.91
H13 4.81 -1.22 -1.20 -0.45 1.74 -0.19
H14 2.87 -2.35 -0.72 -0.89 1.05 -0.05
H15 0.66 -2.54 0.23 1.25 2.44 -0.13
H16 0.61 0.63 -0.40 -0.53 -2.58 0.82
H17 -1.55 -1.28 0.92 0.75 2.31 -0.82
H18 -1.32 1.71 0.41 -1.50 -2.44 0.66
H19 -4.62 2.05 0.34 2.32 -0.33 3.14
H20 -4.31 2.04 2.31 -0.08 -0.01 -0.81
H21 -3.15 2.81 1.23 0.67 0.96 -0.17